# Bond dissociation enthalpy by substituent, calculated (gas phase, 298.15 K, ±0.4 kcal/mol)

substituent     molecule         product                     bond dissociation enthalpy (kcal/mol)
2-thienyl       FC(F)CCCc1cccs1  [CH2]CC(F)F + [CH2]c1cccs1  75.3
amino           NCCCC(F)F        [CH2]N + [CH2]CC(F)F        82.4
chloro          FC(F)CCCCl       [CH2]CC(F)F + [CH2]Cl       88.6
chloromethyl    FC(F)CCCCCl      [CH2]CC(F)F + [CH2]CCl      89.1
2-hydroxyethyl  OCCCCCC(F)F      [CH2]CCO + [CH2]CC(F)F      89.3
H               CCCC(F)F         [CH3] + [CH2]CC(F)F         89.7
difluoromethyl  FC(F)CCCC(F)F    [CH2]C(F)F + [CH2]CC(F)F    91.6